## Isomers (computed, isolated molecules, 298.15 K)

### C5H8O2S (±0.18 kcal/mol)

isomer: ΔH relative to the lowest isomer listed (kcal/mol)
C[S@@](=O)[C@@H]1C=C(O)C1: 0.2
C[S@@](=O)[C@H]1C=C(O)C1: 0.0

### C10H12O (±0.5 kcal/mol)

C=Cc1ccc(COC)cc1: 25.3
C=Cc1cccc(OCC)c1: 18.6
CC(C)c1cccc(C=O)c1: 0.0

### C5H10OSi (±0.17 kcal/mol)

C=C/C=C(/O)C[SiH3]: 0.1
C=C/C=C(\O)C[SiH3]: 0.0

### C10H10F2O (±0.2 kcal/mol)

Cc1ccc([C@@H]2O[C@@H]2C(F)F)cc1: 0.2
Cc1ccc([C@@H]2O[C@H]2C(F)F)cc1: 0.0

### C10H8N2O (±0.6 kcal/mol)

O=c1ccn(-c2ccncc2)cc1: 29.5
N#Cc1ccc(C2=NCCO2)cc1: 27.3
Oc1ccnc(-c2ccccc2)n1: 4.9
NC(=O)c1ccnc2ccccc12: 0.0

### C3H6BNO5 (±0.2 kcal/mol)

O=C(O)C/C(=N/O)B(O)O: 1.9
O=C(O)C/C(=N\O)B(O)O: 0.0

### C12H17N5O7 (±0.3 kcal/mol)

COC(=O)[C@@H]1CO[C@@H]2[C@H]([N+](=O)[O-])CN[C@]21NCc1ncc(NO)o1: 19.2
COC(=O)[C@@H]1CO[C@H]2[C@@H]([N+](=O)[O-])CN[C@]12NCc1ncc(NO)o1: 18.0
COC(=O)[C@@H]1CO[C@@H]2[C@@H]([N+](=O)[O-])CN[C@]21NCc1ncc(NO)o1: 15.5
COC(=O)[C@@H]1CO[C@@H]2[C@@H]([N+](=O)[O-])CN[C@@]21NCc1ncc(NO)o1: 0.0

### C5H9NO (±0.17 kcal/mol)

C/N=C\CC(C)=O: 4.0
C/N=C/CC(C)=O: 0.0